## Geometry (computed, isolated molecules, Å, at the energy minimum)

### COC(=O)n1cc(NCNC2CCCCCC2)cn1, C13H22N4O2

Rotational constants (GHz): 0.632, 0.152, 0.132

41
COC(=O)n1cc(NCNC2CCCCCC2)cn1
C -0.94 4.51 -4.76
O -0.94 3.07 -4.70
C -1.09 2.60 -3.47
O -1.24 3.25 -2.47
N -1.07 1.20 -3.45
C -1.22 0.45 -2.31
C -1.13 -0.86 -2.71
N -1.28 -2.02 -1.95
C -1.20 -1.87 -0.52
N 0.16 -1.59 -0.08
C 0.32 -1.51 1.38
C -0.45 -0.35 2.00
C -0.27 -0.11 3.50
C 1.11 0.44 3.86
C 2.19 -0.61 4.09
C 2.14 -1.82 3.15
C 1.82 -1.51 1.69
C -0.91 -0.79 -4.11
N -0.87 0.45 -4.56
H -1.88 4.90 -4.38
H -0.11 4.91 -4.18
H -0.82 4.74 -5.81
H -1.40 0.92 -1.36
H -0.67 -2.76 -2.28
H -1.94 -1.10 -0.25
H -1.51 -2.80 -0.05
H 0.47 -0.72 -0.49
H -0.08 -2.45 1.78
H -1.52 -0.49 1.80
H -0.16 0.57 1.47
H -0.47 -1.03 4.05
H -1.03 0.61 3.81
H 1.42 1.12 3.07
H 1.03 1.05 4.76
H 2.13 -0.98 5.12
H 3.17 -0.13 4.00
H 3.10 -2.34 3.21
H 1.40 -2.53 3.52
H 2.25 -0.54 1.40
H 2.27 -2.26 1.04
H -0.78 -1.61 -4.80

### C#C[C@H](C=C)N/C=C\N(C)C, C9H14N2

Rotational constants (GHz): 1.788, 0.568, 0.486

25
C#C[C@H](C=C)N/C=C\N(C)C
C 1.27 1.43 -3.64
C 0.51 0.81 -2.94
C -0.44 0.10 -2.07
C -1.62 0.98 -1.74
C -2.87 0.67 -2.07
N 0.24 -0.41 -0.88
C 0.93 0.51 -0.09
C 1.02 0.39 1.24
N 0.37 -0.68 1.92
C -0.04 -0.30 3.26
C 1.20 -1.88 1.95
H 1.94 1.96 -4.27
H -0.81 -0.77 -2.62
H -1.39 1.89 -1.19
H -3.70 1.31 -1.80
H -3.10 -0.23 -2.62
H -0.39 -0.95 -0.30
H 1.46 1.29 -0.62
H 1.63 1.08 1.82
H -0.57 -1.13 3.72
H -0.71 0.56 3.21
H 0.82 -0.04 3.89
H 0.64 -2.70 2.38
H 2.12 -1.73 2.54
H 1.49 -2.15 0.93